# Computed tautomers (isolated molecules, 298.15 K, ±0.018 to 0.04 eV)

| tautomer A | tautomer B | ΔH (A to B) (eV) | ΔG (A to B) (eV) |
| --- | --- | --- | --- |
| CC=C1N=CC(C=O)N1 | CCc1nc(C=O)c[nH]1 | -1.223 | -1.218 |
| CCC1=NC(=CO)C=N1 | CCc1nc(C=O)c[nH]1 | -0.560 | -0.575 |
| CCc1ncc(C=O)[nH]1 | CCc1nc(C=O)c[nH]1 | 0.096 | 0.090 |
| OC(C=Cc1ccccn1)=C1NC=Cc2ccccc21 | O=C(CCc1ccccn1)c1nccc2ccccc12 | -0.879 | -0.859 |
| OC(=CCc1ccccn1)c1nccc2ccccc12 | O=C(CCc1ccccn1)c1nccc2ccccc12 | -0.357 | -0.364 |
| OC(=CC=C1C=CC=CN1)c1nccc2ccccc12 | O=C(CCc1ccccn1)c1nccc2ccccc12 | -0.905 | -0.918 |
| O=C(C=Cc1ccccn1)C1NC=Cc2ccccc21 | O=C(CCc1ccccn1)c1nccc2ccccc12 | -0.926 | -0.895 |